## Bond lengths and angles, computed (gas phase, atoms numbered as in the SMILES, hydrogens last)

### c1ccc(NC[C@]23CCC[C@H]2SCN3)cc1

| bond | length (Å) |
| --- | --- |
| C1:C2 | 1.387 |
| C2:C3 | 1.393 |
| C3:C4 | 1.397 |
| C4-N5 | 1.392 |
| N5-C6 | 1.444 |
| C6-C7 | 1.523 |
| C7-C8 | 1.533 |
| C8-C9 | 1.528 |
| C9-C10 | 1.527 |
| C10-C11 | 1.537 |
| C11-S12 | 1.817 |
| S12-C13 | 1.830 |
| C13-N14 | 1.443 |
| C4:C15 | 1.402 |
| C15:C16 | 1.384 |
| C16:C1 | 1.394 |
| C11-C7 | 1.571 |
| N14-C7 | 1.471 |

| angle | value (degrees) |
| --- | --- |
| C2-C1-C16 | 118.9 |
| C1-C2-C3 | 121.0 |
| C2-C3-C4 | 120.2 |
| C3-C4-N5 | 122.4 |
| C3-C4-C15 | 118.6 |
| N5-C4-C15 | 119.0 |
| C4-N5-C6 | 119.8 |
| N5-C6-C7 | 109.4 |
| C6-C7-C8 | 113.7 |
| C6-C7-C11 | 110.4 |
| C6-C7-N14 | 108.8 |
| C8-C7-C11 | 104.5 |
| C8-C7-N14 | 109.4 |
| C11-C7-N14 | 109.9 |

### c1ccc(NC[C@]23CCC[C@@H]2SCN3)cc1

| bond | length (Å) |
| --- | --- |
| C1:C2 | 1.387 |
| C2:C3 | 1.393 |
| C3:C4 | 1.398 |
| C4-N5 | 1.390 |
| N5-C6 | 1.446 |
| C6-C7 | 1.535 |
| C7-C8 | 1.523 |
| C8-C9 | 1.560 |
| C9-C10 | 1.563 |
| C10-C11 | 1.516 |
| C11-S12 | 1.802 |
| S12-C13 | 1.881 |
| C13-N14 | 1.458 |
| C4:C15 | 1.402 |
| C15:C16 | 1.384 |
| C16:C1 | 1.394 |
| C11-C7 | 1.530 |
| N14-C7 | 1.461 |

| angle | value (degrees) |
| --- | --- |
| C2-C1-C16 | 118.9 |
| C1-C2-C3 | 121.0 |
| C2-C3-C4 | 120.2 |
| C3-C4-N5 | 122.2 |
| C3-C4-C15 | 118.5 |
| N5-C4-C15 | 119.2 |
| C4-N5-C6 | 119.6 |
| N5-C6-C7 | 108.4 |
| C6-C7-C8 | 109.4 |
| C6-C7-C11 | 113.4 |
| C6-C7-N14 | 108.2 |
| C8-C7-C11 | 100.3 |
| C8-C7-N14 | 119.9 |
| C11-C7-N14 | 105.6 |